Geometry (computed, gas phase, Å, at the energy minimum)

33
C13H15N5
C 0.1776 -1.4091 -0.7002
C -3.2191 -2.5338 -2.6775
C -0.2957 2.0990 0.7170
N -1.0830 1.0456 0.0789
H 3.6597 1.0504 2.9618
H -3.3470 -0.2490 0.4713
C 1.9016 1.6413 -0.4237
H 0.5860 -0.5533 -1.2479
C 1.1735 1.7664 0.7604
C 3.2469 1.2988 -0.3919
H 1.4025 1.8029 -1.3704
C -2.3433 -1.5735 -0.8482
C 3.1712 1.2147 2.0117
H -1.2360 0.0619 1.9461
C 3.8843 1.0794 0.8275
C -1.0777 -1.8359 -1.3972
N -0.9466 -2.4386 -2.5705
C -2.4802 -0.9104 0.4884
H -4.0869 -2.8405 -3.2439
N -3.4367 -1.9265 -1.5049
C 1.8220 1.5596 1.9751
H 4.9300 0.8082 0.8517
H 0.9024 -2.2194 -0.7549
N -2.0458 -2.8039 -3.2330
H 0.7360 -0.7465 1.1355
H 3.7998 1.2009 -1.3156
H -2.6735 -1.6829 1.2335
H -2.0034 1.4071 -0.1310
C -1.2040 -0.1765 0.8758
N -0.1002 -1.1084 0.6981
H -0.4421 3.0115 0.1377
H -0.6380 2.2994 1.7417
H 1.2657 1.6612 2.8986
SMILES: c1ccc(CN[C@H]2Cc3ncnnc3CN2)cc1

44
C17H25NS
H 4.4211 2.9012 0.2923
C 0.0171 -1.5418 0.9394
C 3.6795 2.8386 -0.4921
C -0.2454 0.8501 0.2262
C 2.3321 3.0139 -0.1893
H 0.8542 0.8407 0.2057
H 3.4146 2.3298 -3.8298
H -2.0321 -2.0252 -1.7300
H -0.7920 1.3013 -1.6568
C -2.6943 -1.9429 -0.8639
C 1.3630 2.9372 -1.1886
C -0.7173 -0.5856 -0.0123
C 3.1139 2.5138 -2.8080
H 1.0269 2.6407 -3.2874
H 2.0230 3.2082 0.8305
H 1.3251 0.3525 2.5432
C -2.2425 -0.7369 -0.0365
H -0.3596 -0.8305 -1.0238
H 5.1182 2.4488 -2.0376
H 0.1208 0.4155 3.8311
H -2.6571 0.1725 -0.4717
N -0.8004 1.7612 -0.7535
H -2.0523 -2.9888 1.8930
H -0.2292 3.5719 0.0904
H -2.6229 -4.0866 -0.8633
H -3.7294 -3.4239 0.3111
C -0.1847 -1.1982 2.4183
H -0.6181 3.6269 -1.6244
S -0.6959 1.4567 1.8833
C -1.7072 -3.4852 0.9856
C -0.1047 3.0480 -0.8568
C -0.2845 -3.0205 0.6624
H -3.6880 -1.7489 -1.2710
C -2.7383 -3.2880 -0.1269
H -2.6406 -0.7899 0.9785
H 1.0871 -1.4047 0.7372
C 4.0724 2.5851 -1.8012
C 1.7701 2.6888 -2.5002
C 0.2656 0.2115 2.7713
H 0.3838 -1.9160 3.0178
H -1.2319 -1.3009 2.7036
H -0.0552 -3.2440 -0.3844
H -1.6823 -4.5491 1.2286
H 0.4174 -3.6074 1.2602
SMILES: c1ccc(CN[C@H]2SCC[C@H]3CCCCC[C@H]32)cc1

44
C17H25NS
C -3.0596 2.0185 1.3064
C -2.7335 -0.4085 2.0134
C -1.0010 -0.1428 0.1416
C -0.6711 1.2581 0.6838
H -2.9031 -2.1145 -0.2153
C -1.6245 -1.0774 1.1861
H -2.8373 2.2688 2.3483
H -3.3524 -1.2046 2.4335
H 3.6687 1.0241 0.7199
S -0.2122 -2.2533 -1.4692
H -0.2716 -3.4436 0.5990
C 2.5842 -1.3227 -0.1046
C 3.6315 0.9546 -0.3611
C -1.8107 2.2524 0.4629
C 3.1357 -0.2060 -0.9572
C -3.6248 0.5984 1.2799
H 3.5268 0.7026 -4.2074
C 3.5578 0.7770 -3.1295
C -2.1346 -2.3590 0.5241
H 0.5746 -0.0744 -1.3043
H 1.3237 -0.2652 1.0928
C 3.1055 -0.2828 -2.3483
H -1.7254 -0.0129 -0.6678
H -3.8287 2.7216 0.9795
N 1.2592 -1.0546 0.4589
H -1.4129 -4.0709 -0.5954
H -0.8315 -1.3723 1.8799
H -2.2898 0.1044 2.8706
H -0.4103 1.2135 1.7463
H 4.4725 2.9051 -0.6594
H -3.8076 0.2776 0.2505
C -1.0253 -3.1621 -0.1366
H 2.5132 -2.2358 -0.6947
H -1.4480 3.2643 0.6562
C 4.0468 1.9287 -2.5245
C 0.2285 -0.7675 -0.5260
H 3.2552 -1.5180 0.7323
H 2.7208 -1.1789 -2.8197
H -4.6008 0.6182 1.7676
C 4.0847 2.0153 -1.1356
H -2.0806 2.2197 -0.5967
H -2.6048 -2.9853 1.2876
H 0.2121 1.6390 0.1619
H 4.4006 2.7516 -3.1293
SMILES: c1ccc(CN[C@H]2SCC[C@@H]3CCCCC[C@H]32)cc1

44
C17H25NS
S -0.9096 -1.7077 2.9290
H 2.4449 -1.7237 -2.0998
H -1.7370 1.8514 2.1583
C 3.0810 1.8298 -0.7421
C 3.0913 1.6035 -2.1161
H 3.2558 2.8252 -0.3574
H -3.3364 0.5378 -2.5252
H 3.3398 -1.8915 1.0972
H -2.9649 1.9100 -0.4498
H -3.5901 -0.2862 -0.0975
C -1.8515 -1.5660 -0.1913
H 0.0029 -2.7729 1.0731
H 1.7139 -1.7996 2.5410
C -2.1503 1.6398 -1.1292
H -1.7983 0.1665 4.0114
C 2.6156 -0.5087 -0.3423
H -2.0910 2.4424 -1.8678
H 0.3255 0.8165 1.1782
C -2.5174 0.3370 -1.8315
H 0.1334 -0.8481 -0.5357
C -1.6375 0.7854 1.9318
C 2.6296 -0.7270 -1.7172
C -0.8289 1.6087 -0.3734
N 1.4379 -1.3351 1.6875
C -2.9602 -0.7523 -0.8594
H -2.2979 -2.0983 0.6512
H 2.0821 -2.5404 0.0539
C -0.5757 -0.8528 0.2973
C 2.8656 0.3215 -2.6025
H -3.6054 -1.4636 -1.3790
H 2.8236 0.9538 1.2051
H -2.6333 0.4106 1.6900
C 2.3876 -1.6502 0.6211
H 2.8688 0.1366 -3.6677
H -1.6750 -0.0106 -2.4384
C 2.8456 0.7806 0.1374
C -1.1095 0.0770 3.1721
H -0.6461 2.6058 0.0388
H -0.0204 1.4248 -1.0894
H -1.5234 -2.3369 -0.8946
C 0.0606 -1.7217 1.3968
C -0.6669 0.6039 0.7676
H -0.1515 0.5040 3.4689
H 3.2728 2.4206 -2.8000
SMILES: c1ccc(CN[C@H]2SCC[C@@H]3CCCCC[C@@H]32)cc1

22
C8H9N5
C 0.8712 -0.2642 1.5242
C 0.2929 -1.0033 2.5433
C 1.4873 -0.0209 -0.9156
H -0.7467 -2.8420 2.9960
C -0.2802 -2.2324 2.2362
H -1.4433 -0.0516 -1.1643
N -0.4067 3.0468 -1.5179
H 2.5703 -0.1331 -0.8606
H -0.6903 -3.6080 0.6363
C -1.2396 0.9920 -1.3123
N -1.6810 3.1245 -1.7972
H 1.3131 0.7049 1.7042
N -2.1845 1.8995 -1.6710
H 0.2854 -0.6289 3.5571
N 1.1858 1.3960 -0.8463
H -3.1621 1.7519 -1.8427
C -0.1005 1.7580 -1.2149
N 0.3016 -1.9559 -0.0775
C 0.8568 -0.7810 0.2293
H 1.8727 1.9933 -1.2771
H 1.1464 -0.4847 -1.8466
C -0.2485 -2.6609 0.9176
SMILES: c1ccc(CNc2c[nH]nn2)nc1

44
C17H22N4S
C -0.2599 -1.5169 -1.0366
H 0.4746 1.1935 -3.8208
C -3.5661 1.2646 -2.4125
H 0.0948 3.0682 2.3415
H 1.5831 2.1362 3.9920
N 0.2893 -4.0002 -2.0056
S 0.0354 0.7235 1.7913
C 1.7699 -1.5097 1.8766
H 1.2090 2.6851 1.0204
C 0.8324 2.3524 1.9873
C 1.4003 -0.2144 2.5914
C -1.1535 1.2105 -2.4338
C 0.7900 -2.6687 2.0492
H 3.3000 0.4517 3.3794
H 1.2855 -3.5965 1.7589
H -4.5103 0.8682 -2.7582
H 0.4753 -1.0388 -4.1921
N 0.0883 -0.7523 -3.3094
H -0.1888 2.6333 -1.1505
H -0.4803 -0.5387 -0.6367
C 0.1563 0.6427 -2.9358
H 0.9216 0.7990 -2.1673
C -2.3761 0.7152 -2.8778
H -2.2998 3.6220 -0.3374
H 3.0461 0.8051 1.6673
C -0.5100 -2.5707 1.2418
C -3.5442 2.3148 -1.5011
H -4.4699 2.7364 -1.1365
H 0.5370 -2.7637 3.1079
C 0.0431 -1.7409 -2.3775
H 1.0781 -0.4490 3.6087
N 0.3058 -2.9787 -2.8351
H -1.1439 -3.4170 1.5056
C 2.5598 0.7752 2.6465
C -1.1372 2.2579 -1.5154
H 1.9388 -1.2997 0.8170
C -0.2507 -2.6343 -0.2327
C -2.3252 2.8122 -1.0531
N 0.0260 -3.8591 -0.7221
H -1.0531 -1.6562 1.4807
H 2.7329 -1.8262 2.2886
H -2.3916 -0.1121 -3.5743
C 1.9743 2.1393 2.9732
H 2.7130 2.9370 2.8969
SMILES: c1ccc(CNc2cc(CCC[C@H]3CCCS3)nnn2)cc1